# Bond dissociation enthalpies, computed (gas phase, 298.15 K, from a machine-learned potential, ±0.02 eV)

## COC1CCC(=O)C(Cc2ccccc2)C1

bond  radicals formed                      bond dissociation enthalpy (eV)
C-O   [CH3] + [O]C1CCC(=O)C(Cc2ccccc2)C1   3.700
C-O   C[O] + O=C1CC[CH]CC1Cc1ccccc1        3.800
C-C   COC1C[CH]C(=O)CC1 + [CH2]c1ccccc1    3.064
C-C   [CH2]C1CC(OC)CCC1=O + [c]1ccccc1     4.518
C-H   [CH2]OC1CCC(=O)C(Cc2ccccc2)C1 + [H]  4.165
C-H   CO[C]1CCC(=O)C(Cc2ccccc2)C1 + [H]    4.166
C-H   COC1[CH]CC(=O)C(Cc2ccccc2)C1 + [H]   4.355
C-H   COC1C[CH]C(=O)C(Cc2ccccc2)C1 + [H]   4.005
C-H   COC1CCC(=O)[C](Cc2ccccc2)C1 + [H]    3.835
C-H   COC1CCC(=O)C([CH]c2ccccc2)C1 + [H]   3.858
C-H   COC1CCC(=O)C(Cc2[c]cccc2)C1 + [H]    4.879
C-H   COC1CCC(=O)C(Cc2c[c]ccc2)C1 + [H]    4.877
C-H   COC1CCC(=O)C(Cc2cc[c]cc2)C1 + [H]    4.896
C-H   COC1[CH]C(Cc2ccccc2)C(=O)CC1 + [H]   4.298

## COC1CCC(=O)C(F)C1

bond  radicals formed              bond dissociation enthalpy (eV)
C-O   [CH3] + [O]C1CCC(=O)C(F)C1   3.699
C-O   C[O] + O=C1CC[CH]CC1F        3.766
C-F   COC1C[CH]C(=O)CC1 + [F]      4.465
C-H   [CH2]OC1CCC(=O)C(F)C1 + [H]  4.180
C-H   CO[C]1CCC(=O)C(F)C1 + [H]    4.176
C-H   COC1[CH]CC(=O)C(F)C1 + [H]   4.305
C-H   COC1C[CH]C(=O)C(F)C1 + [H]   4.036
C-H   COC1CCC(=O)[C](F)C1 + [H]    3.836
C-H   COC1[CH]C(F)C(=O)CC1 + [H]   4.399

## COC1CCC(=O)C(N(C)C)C1

bond  radicals formed                  bond dissociation enthalpy (eV)
C-O   [CH3] + CN(C)C1CC([O])CCC1=O     3.616
C-O   C[O] + CN(C)C1C[CH]CCC1=O        3.756
C-N   COC1C[CH]C(=O)CC1 + C[N]C        3.016
C-N   C[N]C1CC(OC)CCC1=O + [CH3]       3.362
C-H   [CH2]OC1CCC(=O)C(N(C)C)C1 + [H]  4.139
C-H   CO[C]1CCC(=O)C(N(C)C)C1 + [H]    4.152
C-H   COC1[CH]CC(=O)C(N(C)C)C1 + [H]   4.301
C-H   COC1C[CH]C(=O)C(N(C)C)C1 + [H]   4.010
C-H   COC1CCC(=O)[C](N(C)C)C1 + [H]    3.432
C-H   [CH2]N(C)C1CC(OC)CCC1=O + [H]    4.040
C-H   COC1[CH]C(N(C)C)C(=O)CC1 + [H]   4.255

## COC1CCC(=O)C(O)C1

bond  radicals formed              bond dissociation enthalpy (eV)
C-O   [CH3] + [O]C1CCC(=O)C(O)C1   3.671
C-O   C[O] + O=C1CC[CH]CC1O        3.763
C-O   COC1C[CH]C(=O)CC1 + [OH]     3.906
C-H   [CH2]OC1CCC(=O)C(O)C1 + [H]  4.153
C-H   CO[C]1CCC(=O)C(O)C1 + [H]    4.160
C-H   COC1[CH]CC(=O)C(O)C1 + [H]   4.319
C-H   COC1C[CH]C(=O)C(O)C1 + [H]   4.063
C-H   COC1CCC(=O)[C](O)C1 + [H]    3.416
O-H   COC1CCC(=O)C([O])C1 + [H]    4.727
C-H   COC1[CH]C(O)C(=O)CC1 + [H]   4.325

## COC1CCC(=O)C(OC(C)=O)C1

bond  radicals formed                    bond dissociation enthalpy (eV)
C-O   [CH3] + CC(=O)OC1CC([O])CCC1=O     3.697
C-O   C[O] + CC(=O)OC1C[CH]CCC1=O        3.763
C-O   COC1C[CH]C(=O)CC1 + CC([O])=O      3.512
C-O   COC1CCC(=O)C([O])C1 + C[C]=O       4.335
C-C   COC1CCC(=O)C(O[C]=O)C1 + [CH3]     4.135
C-H   [CH2]OC1CCC(=O)C(OC(C)=O)C1 + [H]  4.151
C-H   CO[C]1CCC(=O)C(OC(C)=O)C1 + [H]    4.163
C-H   COC1[CH]CC(=O)C(OC(C)=O)C1 + [H]   4.305
C-H   COC1C[CH]C(=O)C(OC(C)=O)C1 + [H]   4.082
C-H   COC1CCC(=O)[C](OC(C)=O)C1 + [H]    3.909
C-H   [CH2]C(=O)OC1CC(OC)CCC1=O + [H]    4.285
C-H   COC1[CH]C(OC(C)=O)C(=O)CC1 + [H]   4.329

## COC1CCC(=O)C(S(C)(=O)=O)C1

bond  radicals formed                       bond dissociation enthalpy (eV)
C-O   [CH3] + CS(=O)(=O)C1CC([O])CCC1=O     3.674
C-O   C[O] + CS(=O)(=O)C1C[CH]CCC1=O        3.749
C-S   COC1C[CH]C(=O)CC1 + C[S](=O)=O        2.704
C-S   COC1CCC(=O)C([S](=O)=O)C1 + [CH3]     3.148
C-H   [CH2]OC1CCC(=O)C(S(C)(=O)=O)C1 + [H]  4.143
C-H   CO[C]1CCC(=O)C(S(C)(=O)=O)C1 + [H]    4.177
C-H   COC1[CH]CC(=O)C(S(C)(=O)=O)C1 + [H]   4.321
C-H   COC1C[CH]C(=O)C(S(C)(=O)=O)C1 + [H]   3.932
C-H   COC1CCC(=O)[C](S(C)(=O)=O)C1 + [H]    4.039
C-H   [CH2]S(=O)(=O)C1CC(OC)CCC1=O + [H]    4.538
C-H   COC1[CH]C(S(C)(=O)=O)C(=O)CC1 + [H]   4.265

## COC1CCC(=O)C(S)C1

bond  radicals formed              bond dissociation enthalpy (eV)
C-O   [CH3] + [O]C1CCC(=O)C(S)C1   3.674
C-O   C[O] + O=C1CC[CH]CC1S        3.776
C-S   COC1C[CH]C(=O)CC1 + [SH]     2.875
C-H   [CH2]OC1CCC(=O)C(S)C1 + [H]  4.151
C-H   CO[C]1CCC(=O)C(S)C1 + [H]    4.164
C-H   COC1[CH]CC(=O)C(S)C1 + [H]   4.308
C-H   COC1C[CH]C(=O)C(S)C1 + [H]   4.011
C-H   COC1CCC(=O)[C](S)C1 + [H]    3.480
S-H   COC1CCC(=O)C([S])C1 + [H]    3.789
C-H   COC1[CH]C(S)C(=O)CC1 + [H]   4.258

## COC1CCC(=O)C(SC)C1

bond  radicals formed               bond dissociation enthalpy (eV)
C-O   [CH3] + CSC1CC([O])CCC1=O     3.663
C-O   C[O] + CSC1C[CH]CCC1=O        3.748
C-S   COC1C[CH]C(=O)CC1 + C[S]      2.807
C-S   COC1CCC(=O)C([S])C1 + [CH3]   3.210
C-H   [CH2]OC1CCC(=O)C(SC)C1 + [H]  4.147
C-H   CO[C]1CCC(=O)C(SC)C1 + [H]    4.137
C-H   COC1[CH]CC(=O)C(SC)C1 + [H]   4.306
C-H   COC1C[CH]C(=O)C(SC)C1 + [H]   3.957
C-H   COC1CCC(=O)[C](SC)C1 + [H]    3.623
C-H   [CH2]SC1CC(OC)CCC1=O + [H]    4.100
C-H   COC1[CH]C(SC)C(=O)CC1 + [H]   4.270